# Calculated electron affinities of radicals (isolated molecules, 298.15 K, ±0.5 kcal/mol)

| radical | anion | electron affinity (kcal/mol) |
| --- | --- | --- |
| [CH2]S(=O)(=O)CC(F)=S | [CH2-]S(=O)(=O)CC(F)=S | 66.0 |
| CS(=O)(=O)[CH]C(F)=S | CS(=O)(=O)[CH-]C(F)=S | 82.4 |
| CS(=O)[CH]C(=S)S(C)=O | CS(=O)[CH-]C(=S)S(C)=O | 85.2 |
| [CH2]S(=O)C(=S)CS(C)=O | [CH2-]S(=O)C(=S)CS(C)=O | 61.5 |
| CSC(=S)[CH]C=O | CSC(=S)[CH-]C=O | 70.0 |
| N#CC(=S)CCC([O])=O | N#CC(=S)CCC(=O)[O-] | 90.8 |
| N#C[CH]C(=S)CC1CO1 | N#C[CH-]C(=S)CC1CO1 | 72.4 |